# Conformers (calculated, gas phase, atoms numbered as in the SMILES, hydrogens last, machine-learned potential, ±0.4 kJ/mol)

## NCc1nc(Br)c[nH]1

conformer: shape | energy above the lowest (kJ/mol)
1: H9-N1-C2-C3 -164°; N1-C2-C3-N4 -157° | 0.0
2: H9-N1-C2-C3 57°; N1-C2-C3-N4 1° | 9.8

## NCc1nc(C(F)(F)F)c[nH]1

1: H12-N1-C2-C3 -163°; N1-C2-C3-N4 -156°; N4-C5-C6-F7 -178° | 0.0
2: H12-N1-C2-C3 57°; N1-C2-C3-N4 0°; N4-C5-C6-F7 -59° | 10.1
3: H12-N1-C2-C3 59°; N1-C2-C3-N4 15°; N4-C5-C6-F7 -179° | 10.1

## NCc1nc(C=O)c[nH]1

1: H10-N1-C2-C3 -78°; N1-C2-C3-N4 155°; N4-C5-C6-O7 180° | 0.0
2: H10-N1-C2-C3 58°; N1-C2-C3-N4 0°; N4-C5-C6-O7 -180° | 10.2
3: H10-N1-C2-C3 -164°; N1-C2-C3-N4 -155°; N4-C5-C6-O7 0° | 10.9
4: H10-N1-C2-C3 56°; N1-C2-C3-N4 0°; N4-C5-C6-O7 0° | 20.3

## NCc1nc(N)c[nH]1

1: H9-N1-C2-C3 77°; N1-C2-C3-N4 -156°; N4-C5-N6-H13 -142° | 0.0
2: H9-N1-C2-C3 -57°; N1-C2-C3-N4 -5°; N4-C5-N6-H13 -145° | 8.7

## NCc1nc(S)c[nH]1

1: H9-N1-C2-C3 -166°; N1-C2-C3-N4 -156°; N4-C5-S6-H13 61° | 0.0
2: H9-N1-C2-C3 -164°; N1-C2-C3-N4 -156°; N4-C5-S6-H13 -177° | 4.6
3: H9-N1-C2-C3 60°; N1-C2-C3-N4 6°; N4-C5-S6-H13 -62° | 9.1
4: H9-N1-C2-C3 54°; N1-C2-C3-N4 -3°; N4-C5-S6-H13 -178° | 13.8

## Nc1c[nH]c(C(=O)O)n1

1: H10-N1-C2-C3 -162°; N4-C5-C6-O7 1°; C5-C6-O8-H14 0°; hydrogen bond O8-H···N9 2.17 Å | 0.0
2: H10-N1-C2-C3 -165°; N4-C5-C6-O7 1°; C5-C6-O8-H14 180° | 8.7
3: H10-N1-C2-C3 -39°; N4-C5-C6-O7 -180°; C5-C6-O8-H14 180° | 16.3